Deprotonation enthalpies (calculated, gas phase, 298.15 K, from a machine-learned potential, ±0.019 eV)

CSSCS(C)(=O)=O

ion formed,atom,deprotonation enthalpy (eV)
CSS[CH-]S(C)(=O)=O,C,14.977
[CH2-]S(=O)(=O)CSSC,C,15.574

CSSCS(C)=O

ion formed,atom,deprotonation enthalpy (eV)
CSS[CH-]S(C)=O,C,15.239
[CH2-]S(=O)CSSC,C,15.928

CSSC[N+](=O)[O-]

ion formed,atom,deprotonation enthalpy (eV)
CSS[CH-][N+](=O)[O-],C,14.692